Distorted molecules: computed forces (eV/Å, ±0.009) and positions (Å); atoms in the order of the SMILES, hydrogens last

O=C(OCCCO)OCC(F)(F)F

Energy above the relaxed shape: 0.30 eV

22
forces, positions
O 0.17 0.10 -0.30 -0.03 0.14 2.11
C 1.14 -0.72 1.03 0.38 0.19 0.97
O -2.27 0.82 -1.21 -0.25 0.49 -0.11
C 1.02 -0.11 0.87 -1.67 0.86 0.12
C 0.93 0.58 -1.10 -2.29 1.19 -1.18
C 1.44 -1.12 2.33 -2.36 0.03 -2.14
O 0.36 -0.39 -1.22 -3.15 -0.98 -1.48
O 1.19 -0.38 1.16 1.63 -0.11 0.57
C -1.61 -0.19 0.23 2.51 -0.53 1.65
C -0.11 -0.35 -0.81 3.86 -0.80 1.08
F 0.21 -0.50 0.17 4.34 0.30 0.48
F 0.16 0.35 0.16 4.69 -1.20 2.03
F 0.05 0.52 0.02 3.82 -1.80 0.18
H -0.14 -0.43 -0.04 -1.66 1.73 0.78
H 0.07 0.21 0.10 -2.16 0.00 0.59
H -0.81 0.25 0.14 -3.27 1.55 -0.99
H -0.27 -0.41 0.18 -1.73 2.02 -1.65
H -0.37 0.06 0.25 -1.34 -0.35 -2.35
H -1.33 0.61 -2.14 -2.75 0.34 -3.03
H -0.16 0.58 0.65 -3.12 -1.76 -2.07
H 0.06 0.13 -0.13 2.57 0.24 2.42
H 0.27 0.36 -0.34 2.11 -1.44 2.13

C/N=C(/Cc1ccc(C#N)cc1)c1cccs1

Energy above the relaxed shape: 0.39 eV

29
forces, positions
C -0.02 -0.01 -0.01 -1.47 1.91 2.74
N 0.01 0.00 0.01 -1.46 1.93 1.29
C -0.02 0.02 0.01 -0.43 1.57 0.64
C -0.06 0.02 0.03 -0.50 1.63 -0.87
C -0.07 0.39 0.19 -0.55 0.25 -1.46
C -0.74 2.07 1.18 0.53 -0.28 -2.17
C 5.24 -2.68 -3.50 0.40 -1.53 -2.63
C -2.17 -0.59 0.75 -0.65 -2.35 -2.48
C 0.21 0.15 -0.04 -0.71 -3.68 -3.00
N -0.02 0.00 0.01 -0.75 -4.76 -3.42
C -0.42 -0.19 0.11 -1.74 -1.84 -1.77
C 0.00 0.00 0.00 -1.68 -0.55 -1.26
C 0.00 0.02 -0.03 0.83 1.03 1.20
C -0.02 -0.03 0.04 0.99 0.07 2.16
C 0.01 -0.01 0.02 2.35 -0.26 2.40
C 0.01 0.02 -0.02 3.20 0.47 1.62
S 0.01 -0.01 0.01 2.36 1.53 0.58
H 0.01 0.00 0.00 -2.05 2.76 3.09
H 0.00 0.00 0.00 -0.47 1.95 3.19
H 0.01 0.00 0.00 -1.97 1.01 3.09
H 0.01 0.00 -0.01 0.36 2.17 -1.27
H 0.02 0.00 0.01 -1.41 2.19 -1.13
H 0.02 -0.18 -0.08 1.41 0.33 -2.33
H -1.96 0.96 1.29 1.32 -1.97 -3.23
H -0.04 0.03 0.04 -2.62 -2.45 -1.62
H 0.00 0.00 0.00 -2.51 -0.14 -0.70
H 0.01 0.00 -0.01 0.16 -0.41 2.66
H 0.00 0.01 -0.01 2.68 -0.99 3.12
H 0.00 0.00 0.00 4.28 0.44 1.60

Nc1ccc(N(Oc2ccccc2)C(=O)O)cc1

Energy above the relaxed shape: 0.61 eV

30
forces, positions
N 0.00 -0.55 0.36 -1.41 -3.80 2.81
C 0.23 1.69 -2.89 -1.13 -2.91 1.83
C -1.69 0.38 -0.98 -2.08 -2.52 0.88
C 1.48 -0.72 1.84 -1.82 -1.65 -0.22
C -0.60 -0.01 -0.56 -0.50 -1.16 -0.36
N -0.05 -0.22 -0.60 -0.19 -0.25 -1.41
O -1.36 -0.38 0.20 1.12 0.26 -1.40
C 1.29 0.41 0.03 1.16 1.47 -0.74
C -1.85 -2.29 -0.64 0.12 2.10 -0.06
C 0.82 0.77 -0.06 0.29 3.29 0.58
C 0.02 -0.43 -0.41 1.55 3.91 0.53
C -0.26 -2.15 -1.00 2.60 3.31 -0.15
C -2.19 3.76 2.64 2.43 2.02 -0.80
C 0.84 0.71 -0.94 -0.84 -0.19 -2.62
O 0.25 0.15 0.31 -1.87 -0.74 -2.92
O -0.15 -0.71 1.53 -0.14 0.63 -3.49
C -0.77 -0.35 0.58 0.50 -1.55 0.51
C 1.58 -0.46 0.91 0.14 -2.39 1.58
H 0.13 -0.22 0.76 -0.76 -3.72 3.56
H -0.19 -0.06 0.28 -2.37 -3.82 3.09
H 1.11 0.15 0.23 -3.14 -2.87 0.92
H -0.40 0.06 -0.26 -2.58 -1.38 -0.91
H 1.11 0.79 0.07 -0.87 1.56 -0.05
H -0.11 0.06 0.18 -0.54 3.76 1.06
H 0.14 0.59 0.38 1.67 4.87 0.96
H -0.01 0.30 0.19 3.58 3.75 -0.24
H 2.00 -1.27 -1.36 3.20 1.58 -1.30
H -0.52 -0.05 -0.63 -0.66 0.65 -4.28
H -0.35 -0.25 0.21 1.52 -1.18 0.38
H -0.51 0.30 -0.39 0.96 -2.72 2.25